## Torsional profiles, calculated (gas phase, the rest relaxed at each angle, atoms numbered as in the SMILES, hydrogens last, machine-learned potential, ±0.1 kcal/mol)

### CC/C=C/CBr

| C1-C2-C3-C4 angle (degrees) | relative energy (kcal/mol) |
| --- | --- |
| -165 | 1.7 |
| -150 | 0.9 |
| -135 | 0.3 |
| -120 | 0.0 |
| -105 | 0.2 |
| -90 | 0.8 |
| -75 | 1.5 |
| -60 | 2.0 |
| -45 | 1.9 |
| -30 | 1.2 |
| -15 | 0.4 |
| 0 | 0.1 |
| 15 | 0.4 |
| 30 | 1.2 |
| 45 | 1.9 |
| 60 | 2.0 |
| 75 | 1.5 |
| 90 | 0.8 |
| 105 | 0.2 |
| 120 | 0.0 |
| 135 | 0.3 |
| 150 | 0.9 |
| 165 | 1.7 |
| 180 | 2.0 |

### C=C[C@@H]1C[C@@H]1[N+](=O)[O-]

| C1-C2-C3-C4 angle (degrees) | relative energy (kcal/mol) |
| --- | --- |
| -165 | 0.2 |
| -150 | 0.0 |
| -135 | 0.3 |
| -120 | 1.0 |
| -105 | 2.0 |
| -90 | 2.8 |
| -75 | 2.8 |
| -60 | 2.4 |
| -45 | 1.9 |
| -30 | 1.6 |
| -15 | 1.5 |
| 0 | 1.7 |
| 15 | 2.3 |
| 30 | 3.4 |
| 45 | 4.5 |
| 60 | 4.9 |
| 75 | 4.6 |
| 90 | 3.7 |
| 105 | 2.8 |
| 120 | 2.4 |
| 135 | 2.4 |
| 150 | 2.2 |
| 165 | 1.6 |
| 180 | 0.8 |

### O=C1N[C@@H](F)[C@@H]1C1CCC1

| C4-C6-C7-C8 angle (degrees) | relative energy (kcal/mol) |
| --- | --- |
| -165 | 0.8 |
| -150 | 1.6 |
| -135 | 2.7 |
| -120 | 3.5 |
| -105 | 3.1 |
| -90 | 2.0 |
| -75 | 0.7 |
| -60 | 0.0 |
| -45 | 0.3 |
| -30 | 1.5 |
| -15 | 3.1 |
| 0 | 4.2 |
| 15 | 4.2 |
| 30 | 2.9 |
| 45 | 1.3 |
| 60 | 0.6 |
| 75 | 1.0 |
| 90 | 2.0 |
| 105 | 3.1 |
| 120 | 3.5 |
| 135 | 3.1 |
| 150 | 2.2 |
| 165 | 1.2 |
| 180 | 0.7 |